Bond lengths and angles of FC(F)[N@]1C[C@@H]1c1ccccc1 (computed, gas phase, atoms numbered as in the SMILES, hydrogens last)

| bond | length (Å) |
| --- | --- |
| F1-C2 | 1.350 |
| C2-F3 | 1.351 |
| C2-N4 | 1.420 |
| N4-C5 | 1.465 |
| C5-C6 | 1.479 |
| C6-C7 | 1.492 |
| C7:C8 | 1.397 |
| C8:C9 | 1.388 |
| C9:C10 | 1.392 |
| C10:C11 | 1.389 |
| C11:C12 | 1.392 |
| C6-N4 | 1.481 |
| C12:C7 | 1.393 |
| C2-H13 | 1.093 |
| C5-H14 | 1.079 |
| C5-H15 | 1.084 |
| C6-H16 | 1.082 |
| C8-H17 | 1.082 |
| C9-H18 | 1.081 |
| C10-H19 | 1.081 |
| C11-H20 | 1.081 |
| C12-H21 | 1.081 |

| angle | value (degrees) |
| --- | --- |
| F1-C2-F3 | 107.7 |
| F1-C2-N4 | 108.6 |
| F3-C2-N4 | 108.4 |
| C2-N4-C5 | 113.8 |
| C2-N4-C6 | 116.2 |
| C5-N4-C6 | 60.3 |
| N4-C5-C6 | 60.4 |
| C5-C6-C7 | 121.7 |
| C5-C6-N4 | 59.3 |
| C7-C6-N4 | 121.7 |
| C6-C7-C8 | 119.2 |
| C6-C7-C12 | 121.7 |
| C8-C7-C12 | 119.1 |
| C7-C8-C9 | 120.5 |